Car of single atoms of Cl and Na, Na13Cl13, calculated

Start (Å):
Cl -9.83 -0.01 -0.04
Na -6.93 -0.01 -0.00
Cl -4.04 -0.00 0.00
Na -1.16 0.05 0.03
Cl 1.76 -0.03 -0.04
Na 4.67 -0.02 -0.01
Cl 7.49 -0.01 -0.03
Na 9.80 0.65 -0.02
Cl 9.84 3.50 0.10
Na 7.39 3.92 -0.06
Cl 4.79 4.20 -0.00
Na 3.36 6.94 -0.04
Cl 1.19 7.91 -0.02
Na -1.79 7.91 -0.04
Cl -4.22 7.23 0.01
Na -5.53 4.64 -0.06
Cl -7.92 4.03 -0.01
Na -9.82 2.85 -0.00
Cl -3.17 -2.91 -0.10
Na -8.63 -2.91 -0.02
Cl -7.30 -5.30 0.04
Na -4.52 -5.28 0.01
Cl 8.58 -2.95 0.04
Na 3.19 -2.89 0.01
Cl 4.48 -5.43 -0.06
Na 7.28 -5.32 -0.01

Relaxed: Na13Cl13
Energy released: 8.3 eV, ±2%

Fish of single atoms of C, C15

Start (Å):
C 4.04 0.04 -0.04
C 2.66 0.60 -0.08
C 1.53 1.24 -0.05
C 0.16 1.88 0.02
C -0.97 1.24 0.01
C -2.08 0.31 -0.05
C -3.03 -0.61 -0.02
C -3.99 -1.45 0.01
C -4.05 -0.12 0.00
C -4.06 1.48 -0.04
C -3.00 0.52 0.04
C -0.94 -1.22 0.10
C 0.20 -1.87 -0.08
C 1.51 -1.28 -0.05
C 2.67 -0.64 0.01

Relaxed: C15
Energy released: 745 kcal/mol, ±2%

Ladder of single atoms of C and H, C9H8

Start (Å):
C 0.03 0.05 -0.05
C 0.01 1.07 -0.02
C -0.03 2.06 -0.05
C -0.00 3.18 0.00
C 0.01 4.40 0.00
C 0.01 5.47 -0.05
C -0.04 6.61 0.03
H 2.23 -0.10 0.02
H 2.33 1.11 0.03
H 2.15 2.25 0.01
H 2.32 3.35 0.00
H 2.28 4.26 0.02
H 2.20 5.41 0.04
H 2.30 6.59 0.13
C 1.16 1.22 -0.02
H 1.14 3.49 0.01
C 1.12 5.57 -0.06

Relaxed: C9H3, 2 H2 (hydrogen) and H
Energy released: 4054 kJ/mol, ±2%

Spiral of single atoms of H and Li, H14Li14

Start (Å):
Li -1.78 -0.08 -0.03
H -1.32 -1.71 -0.00
Li 0.21 -2.61 0.05
H 1.85 -2.20 -0.02
Li 3.09 -1.07 -0.00
H 3.39 0.64 0.06
Li 2.83 2.35 0.13
H 1.61 3.54 -0.01
Li 0.10 4.08 0.06
H -1.75 4.06 -0.03
Li -3.23 3.35 0.03
H -4.26 2.00 -0.17
Li -4.81 0.34 -0.14
H -4.95 -1.31 0.06
Li -4.47 -3.01 -0.03
H -3.43 -4.37 0.12
Li -1.83 -5.31 -0.01
H -0.24 -5.79 -0.09
Li 1.39 -5.91 -0.06
H 3.09 -5.29 -0.11
Li 4.48 -4.26 0.11
H 5.61 -3.00 0.02
Li 6.38 -1.51 0.03
H 6.58 0.34 0.08
Li 6.50 2.00 0.05
H 6.03 3.56 -0.00
Li 4.94 5.11 -0.10
H 3.73 6.31 0.03

Relaxed: H14Li14
Energy released: 5.0 eV, ±2%

Heated to 2200 K, 1.5 ps at each temperature: H8Li7, H2Li3 and 2 H2Li2

Spiral of single atoms of H, Na and O, Na5H9O14

Start (Å):
Na (-1.45, 0.08, -0.04); H (-1.18, -1.49, 0.07); O (0.09, -2.24, -0.06); Na (1.58, -1.88, -0.02); Na (2.79, -0.88, -0.04); O (2.96, 0.55, 0.09); H (2.44, 2.13, 0.11); O (1.49, 3.12, -0.04); O (0.07, 3.66, 0.01); O (-1.40, 3.61, 0.08); O (-2.84, 2.82, -0.04); O (-3.85, 1.68, -0.02); H (-4.34, 0.30, 0.01); H (-4.36, -1.22, 0.03); Na (-3.91, -2.61, -0.05); H (-2.97, -3.93, 0.02); O (-1.73, -4.59, -0.02); H (-0.23, -5.10, -0.06); O (1.37, -5.24, -0.05); H (2.71, -4.67, -0.04); H (4.07, -3.75, -0.03); O (5.13, -2.53, 0.01); O (5.65, -1.26, 0.06); H (5.95, 0.11, -0.13); O (5.77, 1.77, 0.02); O (5.24, 3.13, -0.04); Na (4.31, 4.46, -0.07); O (3.30, 5.54, 0.03)

Relaxed: Na5H7O12, O2 (oxygen) and H2 (hydrogen)
Energy released: 52.1 eV, ±2%

Heated to 2200 K, 1.5 ps at each temperature: Na4H3O4, 2 H2O (water), NaO2, 3 O2 (oxygen) and H2 (hydrogen)

Table of single atoms of O, O22

Start (Å):
O -2.91 -1.92 0.10
O -1.57 -1.89 0.06
O -0.16 -1.91 0.00
O 1.34 -1.96 -0.12
O 2.78 -2.02 -0.11
O 2.95 -0.87 -0.04
O 2.97 0.59 -0.06
O 2.91 1.98 0.03
O 1.54 2.04 -0.01
O 0.18 1.91 0.06
O -1.15 1.98 0.09
O -2.63 1.90 0.02
O -3.02 0.82 -0.06
O -2.96 -0.70 -0.07
O -2.83 -1.88 -1.50
O -2.88 -2.01 -2.84
O -2.96 2.04 -1.55
O -2.97 1.98 -2.95
O 2.94 -2.00 -1.51
O 2.90 -1.92 -3.00
O 2.90 1.95 -1.49
O 2.95 1.93 -3.00

Relaxed: 2 O3 and 8 O2 (oxygen)
Energy released: 1086 kcal/mol, ±2%

Relaxed positions (Å):
O -2.62 -1.94 0.67
O -1.79 -1.82 1.63
O 1.20 -1.19 0.81
O 1.47 -1.39 -0.35
O 4.45 -2.70 0.05
O 4.68 -1.58 0.45
O 3.62 1.21 -0.28
O 3.08 2.25 0.20
O 1.93 2.12 0.72
O -1.04 0.93 0.19
O -1.66 1.58 -0.62
O -4.70 2.67 -0.47
O -4.77 1.77 0.33
O -3.50 -1.03 0.55
O -1.17 -1.41 -1.96
O -0.60 -1.04 -2.95
O -3.90 0.14 -2.51
O -3.33 0.89 -3.25
O 3.64 -0.81 -2.62
O 2.78 -1.49 -3.13
O 1.19 1.40 -2.12
O 1.37 1.51 -3.31